# Calculated enthalpies of homolysis of NC(=O)C1CCC(N)C1 (gas phase, 298.15 K, ±0.5 kcal/mol)

bond,radicals formed,enthalpy of homolysis (kcal/mol)
C-C,N[C]=O + NC1C[CH]CC1,86.8
C-N,NC(=O)C1C[CH]CC1 + [NH2],87.1
C-H,NC(=O)[C]1CCC(N)C1 + [H],91.6
C-H,N[C]1CCC(C(N)=O)C1 + [H],94.0
C-H,NC(=O)C1[CH]CC(N)C1 + [H],97.1
C-H,NC(=O)C1C[CH]C(N)C1 + [H],98.4
C-H,NC(=O)C1[CH]C(N)CC1 + [H],98.5
C-N,[NH2] + NC1CCC([C]=O)C1,100.1
N-H,[NH]C1CCC(C(N)=O)C1 + [H],101.0
N-H,[NH]C(=O)C1CCC(N)C1 + [H],114.5